Calculated geometry (gas phase, Å, at the energy minimum)

22
C8H9N3O2
C 1.642 -2.726 -0.810
C -0.970 1.188 -0.109
H -2.451 3.322 3.270
O -2.475 3.385 2.313
N -1.784 2.233 1.908
H -0.164 -1.395 1.701
H 2.577 -0.544 -3.204
C 0.579 -0.718 -0.482
C -1.681 2.202 0.625
C 1.220 -0.159 -1.590
H 2.952 -2.918 -2.498
O -1.783 -0.398 2.203
H -0.843 1.407 -1.157
H 1.796 -3.737 -0.457
N 0.803 -1.979 -0.091
C 2.075 -0.951 -2.338
N -0.510 -0.449 1.622
C 2.290 -2.267 -1.948
C -0.372 0.055 0.358
H -1.867 0.542 2.465
H -2.103 3.029 0.061
H 1.067 0.878 -1.844

Structure: O/N=C/C=C(\NO)c1ccccn1

14
C4H6FN3
H -0.566 1.549 -1.583
N 0.936 -0.066 0.897
H -0.579 -2.379 0.879
N 1.370 1.490 -0.627
C 1.810 0.742 0.405
H -1.800 -0.411 1.392
H -2.228 -0.279 -0.303
C 0.048 1.111 -0.819
H 1.900 2.174 -1.134
C -0.201 0.160 0.125
C -1.450 -0.618 0.380
N -1.307 -2.066 0.249
F 3.050 0.882 0.824
H -0.984 -2.289 -0.684

Structure: NCc1c[nH]c(F)n1

30
C10H18O2
H 0.063 -2.558 1.384
C 2.327 -1.278 0.343
H -2.680 0.164 0.031
H -0.350 0.792 -1.965
O 1.119 -0.197 2.125
O 1.226 0.778 0.090
H 2.928 -1.737 1.127
H 1.833 -1.762 -2.265
C 1.402 -2.302 -0.272
H 0.602 -3.124 -2.038
C -1.072 1.597 -0.087
C 0.317 1.811 0.506
H -2.011 2.778 1.477
H 2.974 -0.849 -0.418
H 0.746 2.741 0.134
H 1.327 -3.765 1.287
C 1.272 -2.400 -1.596
C -1.660 0.275 0.400
H 0.278 1.833 1.593
H -0.592 2.543 -1.980
C 1.507 -0.185 0.984
H -1.678 0.228 1.489
C 0.640 -3.166 0.686
H -1.537 3.715 0.054
C -0.992 1.597 -1.611
C -1.941 2.758 0.389
H -2.950 2.662 -0.012
H -0.035 -3.836 0.159
H -1.984 1.459 -2.042
H -1.079 -0.571 0.030

Structure: C=C(C)CC(=O)OCC(C)(C)C

25
C9H12ClNO2
C -0.660 1.932 -0.243
C 0.508 0.088 1.018
H -4.127 0.401 0.498
H 0.309 2.355 -0.466
C 2.335 -1.586 0.506
O 1.581 0.029 -1.090
C -0.738 0.766 0.521
C -1.996 0.223 0.778
H -1.743 3.446 -1.325
O 0.251 -1.776 -0.516
H -2.075 -0.680 1.369
H 1.242 0.829 1.333
Cl -4.478 2.740 -1.071
H 0.267 -0.543 1.875
C -1.805 2.544 -0.735
H 3.025 -0.888 0.978
H -0.448 -1.310 -0.987
C -3.045 1.981 -0.461
H 2.461 -3.004 -0.951
N 3.009 -2.222 -0.621
H 1.968 -2.284 1.263
H 2.238 -0.500 -1.566
H 3.918 -2.570 -0.355
C 1.156 -0.796 -0.045
C -3.154 0.822 0.293

Structure: NCC(O)(O)Cc1ccc(Cl)cc1

33
C12H13F3N2O3
C 1.224 0.105 1.417
H 1.444 -2.770 -1.348
H -1.637 -0.233 -1.118
H -0.550 -2.388 -2.983
C 0.810 -0.903 -2.222
C 0.379 -1.683 0.130
N 1.824 3.341 3.153
C 0.783 4.011 2.701
C -1.025 -2.104 -0.262
H 2.788 1.505 3.072
F -2.963 -2.991 -2.233
H -0.994 -3.158 -0.546
H 0.754 -2.295 0.948
C 1.944 2.081 2.720
H 1.489 -0.991 -3.070
H -0.964 -0.743 -3.447
C -0.155 3.453 1.815
H -1.687 -2.008 0.597
C -0.588 -1.355 -2.628
C 1.337 -1.723 -1.050
C 1.025 1.518 1.850
H 2.319 -1.378 -0.730
H 1.340 5.481 3.699
H -0.995 4.038 1.467
N -0.031 2.211 1.393
F -3.788 -1.614 -0.797
F -3.427 -0.971 -2.819
H 0.782 0.153 -1.943
O 0.610 5.278 3.102
O 0.255 -0.322 0.611
C -1.541 -1.274 -1.436
O 2.168 -0.559 1.777
C -2.930 -1.714 -1.822

Structure: O=C(O[C@@H]1CCC[C@@H](C(F)(F)F)C1)c1cnc(O)cn1

50
C17H28N2O3
C 2.636 0.737 0.131
C -2.616 1.601 -2.818
H -2.332 -2.015 0.854
C -1.304 -3.068 2.443
H -0.652 -0.036 -2.357
H -2.263 -1.069 2.354
O 2.533 0.110 1.312
C -1.739 -1.802 1.743
H -0.855 -2.803 3.406
H -0.466 4.784 -1.357
C 0.763 3.059 -1.777
O 3.410 1.637 -0.076
C 0.713 -2.432 1.427
H 1.884 -0.910 -0.949
C -0.236 -3.605 1.538
C -0.479 0.849 -1.738
H -2.825 0.587 -3.160
C -0.340 -1.267 1.267
H -2.557 3.507 -0.940
C 3.424 0.591 2.326
H 1.396 -2.438 0.582
H -2.376 0.997 -0.790
H 0.122 -4.998 3.231
H 1.124 2.973 -0.748
H 1.291 -2.287 2.341
H -2.081 2.114 -3.618
H -0.929 3.914 -2.804
H 2.660 1.329 -2.229
C 0.181 0.326 -0.467
C -1.597 2.988 -0.968
H 4.456 0.471 2.008
N 1.798 0.798 -2.190
H -0.702 -3.755 0.557
H 0.451 1.773 -3.465
C 1.672 0.160 -0.885
C -0.455 -4.928 2.310
H 0.099 1.053 0.349
C -0.578 3.784 -1.777
C 0.631 1.666 -2.393
H -0.034 -0.406 1.864
H -3.567 2.113 -2.672
C -1.807 1.575 -1.524
H -0.405 -5.866 1.763
H -1.246 2.929 0.066
N -1.858 -4.456 2.655
H 3.233 1.642 2.528
H 3.220 -0.012 3.203
H -2.445 -4.681 1.854
H 1.521 3.624 -2.322
O -0.477 -0.860 -0.088

Structure: COC(=O)[C@@H]1N[C@@H]2CCC[C@@H](C)[C@@H]2[C@H]1O[C@@H]1C[C@H]2CN[C@@H]2C1